Reaction enthalpies from bond strengths (calculated, gas phase, 298.15 K, bond dissociation enthalpies in kJ/mol, ±3 kJ/mol)

CP(C)N(C(=O)c1cccc(N)c1)c1nncc2[nH]nnc12 + F → Nc1cccc(F)c1 + CP(C)N(C=O)c1nncc2[nH]nnc12
Broken: C-C in CP(C)N(C(=O)c1cccc(N)c1)c1nncc2[nH]nnc12 410.6, F-H in F 570.3
Formed: C-F in Nc1cccc(F)c1 530.1, C-H in CP(C)N(C=O)c1nncc2[nH]nnc12 391.3
ΔH = 980.9 - 921.4 = 59.5 kJ/mol